Relaxed molecules: calculated positions (Å); atoms in the order of the SMILES, hydrogens last

C=CO[C@H](/C=C\CC(=O)O)[C@H]1CO1

Double bonds: C1=C2, C5=C6, C8=O9

Angles: C1–C2–O3 128°, C2–O3–C4 117°, O3–C4–C5 114°, O3–C4–C11 106°, C5–C4–C11 110°, C4–C5–C6 129°, C5–C6–C7 127°, C6–C7–C8 115°, C7–C8–O9 126°, C7–C8–O10 111°, O9–C8–O10 123°, C4–C11–C12 120°, C4–C11–O13 116°, C12–C11–O13 59°, C11–C12–O13 59°, C11–O13–C12 62°

C4 [C@H]: H17, C5, C11 anticlockwise seen from O3
C5=C6 Z: C4 and C7 on the same side

atom x y z
C1 0.751 -2.273 1.470
C2 0.599 -0.992 1.807
O3 -0.093 -0.032 1.144
C4 -0.891 -0.456 0.043
C5 -0.120 -0.663 -1.230
C6 1.106 -0.238 -1.542
C7 2.061 0.513 -0.661
C8 1.537 1.829 -0.148
O9 0.646 2.478 -0.627
O10 2.240 2.243 0.924
C11 -1.944 0.600 -0.149
C12 -3.257 0.226 -0.668
O13 -3.071 0.510 0.720
H14 1.328 -2.906 2.125
H15 0.334 -2.708 0.576
H16 1.052 -0.574 2.695
H17 -1.400 -1.385 0.321
H18 -0.678 -1.197 -1.992
H19 1.462 -0.473 -2.536
H20 2.970 0.747 -1.217
H21 2.371 -0.087 0.194
H22 1.867 3.097 1.175
H23 -1.567 1.600 -0.318
H24 -3.839 0.955 -1.215
H25 -3.463 -0.814 -0.895

COC(=O)[C@@H]1C=C[C@@H](Cl)C=C1

Double bonds: C3=O4, C6=C7, C10=C11

Angles: C1–O2–C3 114°, O2–C3–O4 124°, O2–C3–C5 111°, O4–C3–C5 125°, C3–C5–C6 111°, C3–C5–C11 111°, C6–C5–C11 113°, C5–C6–C7 123°, C6–C7–C8 123°, C7–C8–Cl9 109°, C7–C8–C10 114°, Cl9–C8–C10 109°, C8–C10–C11 123°, C5–C11–C10 123°

C8 [C@@H]: H18, Cl9, C10 clockwise seen from C7

atom x y z
C1 -0.338 -1.630 3.150
O2 0.316 -0.873 2.125
C3 -0.101 -1.151 0.880
O4 -0.938 -1.976 0.625
C5 0.635 -0.298 -0.141
C6 0.471 1.163 0.163
C7 0.049 2.050 -0.737
C8 -0.303 1.684 -2.136
Cl9 0.792 2.599 -3.269
C10 -0.192 0.230 -2.429
C11 0.217 -0.662 -1.529
H12 -0.148 -2.692 3.014
H13 -1.410 -1.453 3.121
H14 0.085 -1.281 4.085
H15 1.695 -0.549 -0.006
H16 0.718 1.483 1.165
H17 -0.038 3.095 -0.473
H18 -1.291 2.057 -2.397
H19 -0.469 -0.085 -3.425
H20 0.251 -1.711 -1.788

CC(=O)O[C@H](CCN)C(F)F

Double bond: C2=O3

Angles: C1–C2–O3 126°, C1–C2–O4 111°, O3–C2–O4 124°, C2–O4–C5 116°, O4–C5–C6 111°, O4–C5–C9 104°, C6–C5–C9 115°, C5–C6–C7 116°, C6–C7–N8 111°, C5–C9–F10 109°, C5–C9–F11 109°, F10–C9–F11 107°

C5 [C@H]: H15, C6, C9 anticlockwise seen from O4

atom x y z
C1 0.224 -1.373 2.950
C2 -0.185 -1.507 1.516
O3 -0.303 -2.540 0.911
O4 -0.408 -0.293 0.969
C5 -0.846 -0.291 -0.397
C6 0.335 -0.368 -1.353
C7 1.431 0.660 -1.126
N8 0.953 2.013 -1.409
C9 -1.697 0.957 -0.516
F10 -2.071 1.108 -1.816
F11 -2.835 0.781 0.205
H12 0.385 -2.358 3.373
H13 1.136 -0.783 3.016
H14 -0.551 -0.846 3.503
H15 -1.498 -1.148 -0.560
H16 -0.051 -0.285 -2.371
H17 0.759 -1.368 -1.255
H18 2.296 0.371 -1.732
H19 1.746 0.628 -0.083
H20 1.692 2.686 -1.254
H21 0.688 2.092 -2.382
H22 -1.202 1.863 -0.186

N#Cc1ccc(CC(=O)C(=O)CCF)cc1

Double bonds: C8=O9, C10=O11
Triple bond: N1#C2
Aromatic bonds: C3:C4, C3:C16, C4:C5, C5:C6, C6:C15, C15:C16

Angles: N1–C2–C3 180°, C2–C3–C4 120°, C2–C3–C16 120°, C4–C3–C16 120°, C3–C4–C5 120°, C4–C5–C6 121°, C5–C6–C7 121°, C5–C6–C15 119°, C7–C6–C15 120°, C6–C7–C8 109°, C7–C8–O9 124°, C7–C8–C10 117°, O9–C8–C10 120°, C8–C10–O11 119°, C8–C10–C12 117°, O11–C10–C12 124°, C10–C12–C13 112°, C12–C13–F14 109°, C6–C15–C16 121°, C3–C16–C15 120°

atom x y z
N1 -2.810 5.149 -0.385
C2 -2.222 4.176 -0.607
C3 -1.495 2.970 -0.877
C4 -0.165 2.852 -0.472
C5 0.533 1.682 -0.735
C6 -0.083 0.625 -1.404
C7 0.658 -0.665 -1.668
C8 0.281 -1.673 -0.607
O9 -0.571 -2.518 -0.759
C10 1.008 -1.557 0.742
O11 1.903 -0.754 0.867
C12 0.525 -2.456 1.851
C13 1.541 -2.593 2.956
F14 2.613 -3.338 2.487
C15 -1.415 0.750 -1.800
C16 -2.123 1.914 -1.543
H17 0.313 3.673 0.042
H18 1.559 1.581 -0.410
H19 0.370 -1.082 -2.629
H20 1.731 -0.490 -1.641
H21 0.255 -3.428 1.442
H22 -0.400 -2.022 2.241
H23 1.924 -1.624 3.267
H24 1.120 -3.120 3.809
H25 -1.900 -0.070 -2.311
H26 -3.152 2.014 -1.853

C[Si](C)(C)CC(O)(O)CCl

Angles: C1–Si2–C3 109°, C1–Si2–C4 109°, C1–Si2–C5 112°, C3–Si2–C4 110°, C3–Si2–C5 110°, C4–Si2–C5 106°, Si2–C5–C6 117°, C5–C6–O7 112°, C5–C6–O8 107°, C5–C6–C9 110°, O7–C6–O8 111°, O7–C6–C9 106°, O8–C6–C9 111°, C6–C9–Cl10 112°

atom x y z
C1 0.860 0.368 2.028
Si2 0.385 -0.884 0.718
C3 1.917 -1.476 -0.159
C4 -0.477 -2.326 1.536
C5 -0.849 -0.165 -0.524
C6 -0.606 1.266 -0.986
O7 -0.929 2.201 0.015
O8 0.750 1.361 -1.342
C9 -1.510 1.597 -2.164
Cl10 -1.115 3.190 -2.867
H11 -0.008 0.766 2.558
H12 1.431 1.196 1.604
H13 1.498 -0.110 2.773
H14 2.603 -1.954 0.541
H15 1.670 -2.206 -0.932
H16 2.430 -0.643 -0.638
H17 0.184 -2.830 2.243
H18 -1.364 -2.000 2.081
H19 -0.794 -3.064 0.797
H20 -1.857 -0.217 -0.107
H21 -0.829 -0.829 -1.395
H22 -0.341 2.041 0.757
H23 0.873 2.227 -1.748
H24 -2.545 1.632 -1.841
H25 -1.376 0.864 -2.952

Br[C@H]1C[C@@H]1Oc1ccccc1

Aromatic bonds: C6:C7, C6:C11, C7:C8, C8:C9, C9:C10, C10:C11

Angles: Br1–C2–C3 120°, Br1–C2–C4 119°, C3–C2–C4 60°, C2–C3–C4 60°, C2–C4–C3 60°, C2–C4–O5 118°, C3–C4–O5 116°, C4–O5–C6 116°, O5–C6–C7 124°, O5–C6–C11 116°, C7–C6–C11 121°, C6–C7–C8 119°, C7–C8–C9 121°, C8–C9–C10 119°, C9–C10–C11 120°, C6–C11–C10 120°

atom x y z
Br1 -3.527 -0.620 1.350
C2 -2.317 -1.065 -0.054
C3 -2.713 -0.830 -1.483
C4 -1.682 0.036 -0.837
O5 -0.376 -0.148 -1.277
C6 0.611 0.160 -0.375
C7 0.366 0.521 0.946
C8 1.447 0.811 1.778
C9 2.749 0.740 1.306
C10 2.977 0.376 -0.019
C11 1.915 0.087 -0.861
H12 -1.714 -1.926 0.182
H13 -2.366 -1.555 -2.203
H14 -3.680 -0.389 -1.675
H15 -1.947 1.056 -0.584
H16 -0.640 0.568 1.334
H17 1.257 1.090 2.805
H18 3.579 0.965 1.960
H19 3.987 0.318 -0.400
H20 2.072 -0.192 -1.892

CC(=O)CCOCOCc1ccc(C#N)cc1

Double bond: C2=O3
Triple bond: C14#N15
Aromatic bonds: C10:C11, C10:C17, C11:C12, C12:C13, C13:C16, C16:C17

Angles: C1–C2–O3 122°, C1–C2–C4 116°, O3–C2–C4 122°, C2–C4–C5 113°, C4–C5–O6 107°, C5–O6–C7 114°, O6–C7–O8 114°, C7–O8–C9 114°, O8–C9–C10 113°, C9–C10–C11 120°, C9–C10–C17 120°, C11–C10–C17 119°, C10–C11–C12 121°, C11–C12–C13 120°, C12–C13–C14 120°, C12–C13–C16 120°, C14–C13–C16 120°, C13–C14–N15 180°, C13–C16–C17 120°, C10–C17–C16 121°

atom x y z
C1 -2.384 -2.147 2.726
C2 -2.342 -1.579 1.335
O3 -1.673 -2.080 0.458
C4 -3.197 -0.350 1.088
C5 -2.752 0.439 -0.117
O6 -1.467 0.958 0.187
C7 -0.925 1.740 -0.835
O8 -0.728 1.039 -2.033
C9 0.043 -0.152 -1.882
C10 1.403 0.096 -1.285
C11 1.788 -0.563 -0.121
C12 3.043 -0.346 0.431
C13 3.918 0.551 -0.180
C14 5.215 0.785 0.387
N15 6.262 0.975 0.845
C16 3.537 1.226 -1.344
C17 2.286 0.993 -1.889
H18 -1.891 -1.451 3.407
H19 -3.415 -2.251 3.065
H20 -1.878 -3.107 2.756
H21 -4.226 -0.694 0.953
H22 -3.189 0.279 1.979
H23 -2.704 -0.202 -0.999
H24 -3.445 1.260 -0.321
H25 0.018 2.117 -0.435
H26 -1.592 2.563 -1.100
H27 -0.496 -0.879 -1.275
H28 0.141 -0.543 -2.893
H29 1.094 -1.246 0.353
H30 3.347 -0.858 1.333
H31 4.224 1.918 -1.809
H32 1.982 1.512 -2.788

CC(=O)Oc1cc(C(C)C)n[nH]1

Double bond: C2=O3
Aromatic bonds: C5:C6, C5:N12, C6:C7, C7:N11, N11:N12

Angles: C1–C2–O3 126°, C1–C2–O4 110°, O3–C2–O4 124°, C2–O4–C5 121°, O4–C5–C6 126°, O4–C5–N12 126°, C6–C5–N12 108°, C5–C6–C7 104°, C6–C7–C8 128°, C6–C7–N11 112°, C8–C7–N11 120°, C7–C8–C9 111°, C7–C8–C10 111°, C9–C8–C10 111°, C7–N11–N12 105°, C5–N12–N11 111°

atom x y z
C1 0.338 -2.780 -3.795
C2 -0.320 -1.660 -3.053
O3 -1.259 -1.015 -3.436
O4 0.298 -1.468 -1.860
C5 -0.126 -0.505 -0.985
C6 0.427 -0.241 0.242
C7 -0.357 0.823 0.741
C8 -0.223 1.534 2.051
C9 -0.438 0.577 3.220
C10 1.133 2.228 2.161
N11 -1.309 1.174 -0.118
N12 -1.151 0.347 -1.176
H13 -0.160 -2.919 -4.747
H14 0.283 -3.691 -3.203
H15 1.389 -2.548 -3.948
H16 1.263 -0.743 0.693
H17 -1.009 2.291 2.065
H18 -1.410 0.091 3.155
H19 0.327 -0.200 3.227
H20 -0.381 1.111 4.168
H21 1.204 2.783 3.096
H22 1.942 1.496 2.144
H23 1.287 2.921 1.335
H24 -1.748 0.393 -1.981